Bond lengths and angles of C=C[C@H](CC(=O)O)O/C=C\C(=O)O, computed (gas phase, atoms numbered as in the SMILES, hydrogens last)

bond: length (Å)
- C1=C2: 1.331
- C2-C3: 1.495
- C3-C4: 1.522
- C4-C5: 1.522
- C5=O6: 1.202
- C5-O7: 1.338
- C3-O8: 1.441
- O8-C9: 1.337
- C9=C10: 1.341
- C10-C11: 1.463
- C11=O12: 1.211
- C11-O13: 1.349

angle: value (degrees)
- C1-C2-C3: 122.8
- C2-C3-C4: 113.4
- C2-C3-O8: 110.9
- C4-C3-O8: 104.0
- C3-C4-C5: 114.2
- C4-C5-O6: 121.8
- C4-C5-O7: 117.6
- O6-C5-O7: 120.6
- C3-O8-C9: 118.0
- O8-C9-C10: 121.8
- C9-C10-C11: 122.3
- C10-C11-O12: 126.8
- C10-C11-O13: 111.4
- O12-C11-O13: 121.8